**Calculated bond dissociation enthalpies of NC(C(=O)NC[N+](=O)[O-])C1CC1 (gas phase, 298.15 K, machine-learned potential, ±2 kJ/mol)**

bond  radicals formed                         bond dissociation enthalpy (kJ/mol)
N-H   NC(C(=O)[N]C[N+](=O)[O-])C1CC1 + [H]    469
C-H   NC(C(=O)NC[N+](=O)[O-])C1[CH]C1 + [H]   454
C-H   NC([C]1CC1)C(=O)NC[N+](=O)[O-] + [H]    441
N-H   [NH]C(C(=O)NC[N+](=O)[O-])C1CC1 + [H]   422
C-N   [NH]C(=O)C(N)C1CC1 + [CH2][N+](=O)[O-]  414
C-N   NC([C]=O)C1CC1 + [NH]C[N+](=O)[O-]      410
C-H   NC(C(=O)N[CH][N+](=O)[O-])C1CC1 + [H]   369
C-C   N[CH]C1CC1 + O=[C]NC[N+](=O)[O-]        354
C-H   N[C](C(=O)NC[N+](=O)[O-])C1CC1 + [H]    347
C-C   N[CH]C(=O)NC[N+](=O)[O-] + [CH]1CC1     339
C-N   [NH2] + O=C([CH]C1CC1)NC[N+](=O)[O-]    330
C-N   [CH2]NC(=O)C(N)C1CC1 + O=[N+][O-]       228